**Computed enthalpies of homolysis of NCCC(=S)Oc1ccccc1 (isolated molecules, 298.15 K, ±0.5 kcal/mol)**

bond  radicals formed               enthalpy of homolysis (kcal/mol)
C-N   [NH2] + [CH2]CC(=S)Oc1ccccc1  86.6
C-C   [CH2]N + [CH2]C(=S)Oc1ccccc1  71.5
C-C   [CH2]CN + S=[C]Oc1ccccc1      89.7
C-O   NCC[C]=S + [O]c1ccccc1        71.4
C-O   NCCC([O])=S + [c]1ccccc1      75.4
N-H   [NH]CCC(=S)Oc1ccccc1 + [H]    100.5
C-H   N[CH]CC(=S)Oc1ccccc1 + [H]    91.4
C-H   NC[CH]C(=S)Oc1ccccc1 + [H]    87.8
C-H   NCCC(=S)Oc1[c]cccc1 + [H]     110.3
C-H   NCCC(=S)Oc1c[c]ccc1 + [H]     112.9
C-H   NCCC(=S)Oc1cc[c]cc1 + [H]     113.3